**Enthalpies of homolysis, calculated (isolated molecules, 298.15 K, from a machine-learned potential, ±0.5 kcal/mol)**

**C=C(C)COCOC**

bond: radicals formed | enthalpy of homolysis (kcal/mol)
C-O: [CH2]C(=C)C + COC[O] | 71.8
C-H: C=C(C)[CH]OCOC + hydrogen atom, [H] | 82.9
C-O: C=C(C)COC[O] + methyl radical, [CH3] | 83.0
C-O: [CH2]OCC(=C)C + methoxy radical, C[O] | 88.6
C-O: C=C(C)C[O] + [CH2]OC | 88.9
C-H: [CH2]C(=C)COCOC + hydrogen atom, [H] | 89.1
C-C: C=[C]C + [CH2]OCOC | 95.9
C-H: [CH2]OCOCC(=C)C + hydrogen atom, [H] | 97.3
C-H: C=C(C)CO[CH]OC + hydrogen atom, [H] | 97.5
C-C: C=[C]COCOC + methyl radical, [CH3] | 101.1
C-H: [CH]=C(C)COCOC + hydrogen atom, [H] | 111.9

**N#CC(S)NC(=O)c1ccccc1**

C-S: N#C[CH]NC(=O)c1ccccc1 + sulfanyl radical, [SH] | 57.4
C-N: N#C[CH]S + [NH]C(=O)c1ccccc1 | 78.3
C-H: N#C[C](S)NC(=O)c1ccccc1 + hydrogen atom, [H] | 83.8
S-H: N#CC([S])NC(=O)c1ccccc1 + hydrogen atom, [H] | 89.6
C-N: N#CC([NH])S + O=[C]c1ccccc1 | 96.1
C-C: N#CC(S)N[C]=O + phenyl radical, [c]1ccccc1 | 104.1
C-C: [C]#N + O=C(N[CH]S)c1ccccc1 | 105.9
N-H: N#CC(S)[N]C(=O)c1ccccc1 + hydrogen atom, [H] | 106.8
C-H: N#CC(S)NC(=O)c1[c]cccc1 + hydrogen atom, [H] | 111.3
C-H: N#CC(S)NC(=O)c1cc[c]cc1 + hydrogen atom, [H] | 113.1
C-H: N#CC(S)NC(=O)c1c[c]ccc1 + hydrogen atom, [H] | 113.1

**C#CCC=CC(C)=O**

C-H: C#C[CH]C=CC(C)=O + hydrogen atom, [H] | 77.0
C-C: C#CCC=C[C]=O + methyl radical, [CH3] | 84.2
C-C: C#C[CH2] + [CH]=CC(C)=O | 89.6
C-H: C#CCC=CC([CH2])=O + hydrogen atom, [H] | 95.8
C-C: [CH]=CCC#C + acetyl radical, C[C]=O | 97.1
C-C: [C]#C + [CH2]C=CC(C)=O | 107.3
C-H: C#CC[C]=CC(C)=O + hydrogen atom, [H] | 109.1
C-H: C#CCC=[C]C(C)=O + hydrogen atom, [H] | 110.7
C-H: [C]#CCC=CC(C)=O + hydrogen atom, [H] | 133.5

**COCC(C)=O**

C-O: methoxy radical, C[O] + [CH2]C(C)=O | 78.5
C-C: [CH2]OC + acetyl radical, C[C]=O | 78.9
C-O: methyl radical, [CH3] + CC(=O)C[O] | 83.0
C-H: CO[CH]C(C)=O + hydrogen atom, [H] | 84.2
C-C: COC[C]=O + methyl radical, [CH3] | 84.7
C-H: [CH2]C(=O)COC + hydrogen atom, [H] | 95.6
C-H: [CH2]OCC(C)=O + hydrogen atom, [H] | 96.8

**O=C(C=CCCO)C[N+](=O)[O-]**

C-N: [CH2]C(=O)C=CCCO + O=[N+][O-] | 51.1
C-C: [CH2]C=CC(=O)C[N+](=O)[O-] + [CH2]O | 69.3
C-C: O=[C]C=CCCO + [CH2][N+](=O)[O-] | 79.9
C-H: O=C(C=C[CH]CO)C[N+](=O)[O-] + hydrogen atom, [H] | 84.3
C-H: O=C(C=CC[CH]O)C[N+](=O)[O-] + hydrogen atom, [H] | 93.3
C-O: [CH2]CC=CC(=O)C[N+](=O)[O-] + hydroxyl radical, [OH] | 95.5
C-H: O=C([CH][N+](=O)[O-])C=CCCO + hydrogen atom, [H] | 97.0
C-C: O=[C]C[N+](=O)[O-] + [CH]=CCCO | 98.4
C-C: [CH]=CC(=O)C[N+](=O)[O-] + [CH2]CO | 102.7
C-H: O=C(C=[C]CCO)C[N+](=O)[O-] + hydrogen atom, [H] | 106.0
O-H: [O]CCC=CC(=O)C[N+](=O)[O-] + hydrogen atom, [H] | 106.2
C-H: O=C([C]=CCCO)C[N+](=O)[O-] + hydrogen atom, [H] | 107.8

**COC1CCN(C(N)=O)C1**

C-O: methyl radical, [CH3] + NC(=O)N1CCC([O])C1 | 84.3
C-O: methoxy radical, C[O] + NC(=O)N1C[CH]CC1 | 86.3
C-N: COC1CC[N]C1 + N[C]=O | 90.2
C-H: COC1[CH]N(C(N)=O)CC1 + hydrogen atom, [H] | 91.0
C-H: COC1C[CH]N(C(N)=O)C1 + hydrogen atom, [H] | 91.8
C-H: CO[C]1CCN(C(N)=O)C1 + hydrogen atom, [H] | 96.0
C-H: [CH2]OC1CCN(C(N)=O)C1 + hydrogen atom, [H] | 96.3
C-N: COC1CCN([C]=O)C1 + amino radical, [NH2] | 96.6
C-H: COC1[CH]CN(C(N)=O)C1 + hydrogen atom, [H] | 100.6
N-H: COC1CCN(C([NH])=O)C1 + hydrogen atom, [H] | 107.5